# Conformers, calculated (gas phase, atoms numbered as in the SMILES, hydrogens last, ±0.1 kcal/mol)

## CS(=O)(=O)/C(Cc1ccc(Cl)cc1)=N\O

{"conformer": "1", "shape": "C1-S2-C5-C6 -93°; S2-C5-C6-C7 68°; C5-C6-C7-C8 68°; C5-N14-O15-H25 15°; hydrogen bond O15-H···O3 1.78 Å", "energy_above_the_lowest_kcal_per_mol": 0.00}
{"conformer": "2", "shape": "C1-S2-C5-C6 -110°; S2-C5-C6-C7 78°; C5-C6-C7-C8 71°; C5-N14-O15-H25 177°", "energy_above_the_lowest_kcal_per_mol": 0.34}
{"conformer": "3", "shape": "C1-S2-C5-C6 132°; S2-C5-C6-C7 72°; C5-C6-C7-C8 -106°; C5-N14-O15-H25 -179°", "energy_above_the_lowest_kcal_per_mol": 1.37}

## NC(=O)[C@H]1C(=O)NC(=O)[C@H]1C(=O)O

{"conformer": "1", "shape": "H14-N1-C2-O3 6°; N1-C2-C4-C5 31°; C8-C10-C11-O12 69°; C10-C11-O13-H19 179°; hydrogen bond N1-H···O6 2.03 Å", "energy_above_the_lowest_kcal_per_mol": 0.00}
{"conformer": "2", "shape": "H14-N1-C2-O3 171°; N1-C2-C4-C5 33°; C8-C10-C11-O12 -109°; C10-C11-O13-H19 180°; hydrogen bond N1-H···O6 2.03 Å", "energy_above_the_lowest_kcal_per_mol": 1.29}
{"conformer": "3", "shape": "H14-N1-C2-O3 -171°; N1-C2-C4-C5 106°; C8-C10-C11-O12 156°; C10-C11-O13-H19 10°; hydrogen bond O13-H···O9 1.84 Å", "energy_above_the_lowest_kcal_per_mol": 1.53}
{"conformer": "4", "shape": "H14-N1-C2-O3 178°; N1-C2-C4-C5 22°; C8-C10-C11-O12 8°; C10-C11-O13-H19 -19°; hydrogen bond N1-H···O6 1.98 Å; hydrogen bond O13-H···O3 1.78 Å", "energy_above_the_lowest_kcal_per_mol": 3.08}